Calculated positions (bohr), a relaxed molecule. Atoms in no particular order

atom  x (bohr)  y (bohr)  z (bohr)
H1    -1.118    -0.168    -4.301
C2    -2.016    5.611     0.976
C3    -4.560    -2.025    3.441
O4    2.131     -4.941    0.309
H5    -3.817    1.482     -1.303
C6    1.426     -3.221    -3.726
H7    -5.148    1.886     3.370
H8    -0.260    -2.371    0.701
H9    5.784     -5.911    -4.341
H10   4.952     5.039     2.497
H11   -5.757    -2.306    5.068
C12   2.613     -4.944    -1.978
C13   4.478     -6.821    -3.038
H14   3.453     -8.265    -4.092
N15   1.953     7.475     2.146
C16   -0.946    3.208     0.891
C17   -2.580    0.926     0.260
H18   -3.996    5.896     0.547
C19   -4.223    0.282     2.498
C20   -0.506    7.660     1.604
H21   -1.302    9.544     1.672
H22   -3.669    -3.674    2.630
H23   2.553     1.183     1.389
H24   5.508     -7.712    -1.503
C25   -0.300    -1.471    -2.947
C26   2.958     5.165     2.057
H27   1.918     -3.295    -5.704
N28   -1.138    -1.224    -0.564
C29   1.609     2.994     1.444

Bonds of each atom but hydrogen, with their lengths:
C2: C16 2.632, H18 2.046, C20 2.622
C3: H11 2.039, C19 2.515, H22 2.042
O4: C12 2.337
C6: C12 2.726, C25 2.578, H27 2.040
C12: O4 2.337, C6 2.726, C13 2.850
C13: H9 2.057, C12 2.850, H14 2.061, H24 2.052
N15: C20 2.525, C26 2.521
C16: C2 2.632, C17 2.877, C29 2.623
C17: H5 2.069, C16 2.877, C19 2.850, N28 2.717
C19: C3 2.515, H7 2.047, C17 2.850
C20: C2 2.622, N15 2.525, H21 2.046
C25: H1 2.049, C6 2.578, N28 2.538
C26: H10 2.046, N15 2.521, C29 2.628
N28: H8 1.920, C17 2.717, C25 2.538
C29: C16 2.623, H23 2.043, C26 2.628

Double bonds: C3=C19, O4=C12, C6=C25
Aromatic bonds: C2:C16, C2:C20, N15:C20, N15:C26, C16:C29, C26:C29

C17 [C@H]: H5, N28, C16 anticlockwise seen from C19
C25=C6 Z: N28 and C12 on the same side

SMILES: C=C[C@H](N/C=C\C(C)=O)c1ccncc1

Atoms in the order of the SMILES: C3, C19, C17, N28, C25, C6, C12, C13, O4, C16, C2, C20, N15, C26, C29